# Computed deprotonation enthalpies (isolated molecules, 298.15 K, machine-learned potential, ±0.5 kcal/mol)

## CN(C=CN)CCF

ion formed: atom; deprotonation enthalpy (kcal/mol)
CN(C=C[NH-])CCF: N; 373.1

## NCC(O)C(=O)CBr

NCC(O)C(=O)[CH-]Br: C; 344.8
NC[C-](O)C(=O)CBr: C; 349.0
NCC([O-])C(=O)CBr: O; 357.7